Proton affinity by substituent (calculated, isolated molecules, 298.15 K, machine-learned potential, ±0.019 eV)

| substituent | molecule | product | proton affinity (eV) |
| --- | --- | --- | --- |
| cyano | N#CCC(N)=O | N#CCC(N)=[OH+] | 8.406 |
| trifluoromethoxy | NC(=O)COC(F)(F)F | NC(=[OH+])COC(F)(F)F | 8.599 |
| cyanomethyl | N#CCCC(N)=O | N#CCCC(N)=[OH+] | 8.824 |
| methylsulfonyl | CS(=O)(=O)CC(N)=O | CS(=O)(=O)CC(N)=[OH+] | 8.885 |
| 4-(trifluoromethyl)phenyl | NC(=O)Cc1ccc(C(F)(F)F)cc1 | NC(=[OH+])Cc1ccc(C(F)(F)F)cc1 | 9.049 |
| chloromethyl | NC(=O)CCCl | NC(=[OH+])CCCl | 9.055 |
| methyl | CCC(N)=O | CCC(N)=[OH+] | 9.078 |
| acetoxy | CC(=O)OCC(N)=O | CC(=O)OCC(N)=[OH+] | 9.155 |
| 4-chlorophenyl | NC(=O)Cc1ccc(Cl)cc1 | NC(=[OH+])Cc1ccc(Cl)cc1 | 9.161 |
| isopropyl | CC(C)CC(N)=O | CC(C)CC(N)=[OH+] | 9.178 |
| dihydroxyboryl | NC(=O)CB(O)O | NC(=[OH+])CB(O)O | 9.217 |
| isopropenyl | C=C(C)CC(N)=O | C=C(C)CC(N)=[OH+] | 9.223 |
| dimethylamino | CN(C)CC(N)=O | CN(C)CC(N)=[OH+] | 9.226 |
| cyclobutyl | NC(=O)CC1CCC1 | NC(=[OH+])CC1CCC1 | 9.255 |
| phenyl | NC(=O)Cc1ccccc1 | NC(=[OH+])Cc1ccccc1 | 9.273 |
| methoxycarbonyl | COC(=O)CC(N)=O | COC(=O)CC(N)=[OH+] | 9.306 |
| cyclopropyl | NC(=O)CC1CC1 | NC(=[OH+])CC1CC1 | 9.321 |
| hydroxymethyl | NC(=O)CCO | NC(=[OH+])CCO | 9.356 |
| acetamido | CC(=O)NCC(N)=O | CC(=O)NCC(N)=[OH+] | 9.504 |
| 2-oxopropyl | CC(=O)CCC(N)=O | CC(=O)CCC(N)=[OH+] | 9.599 |